## Bonds broken and formed, calculated (gas phase, 298.15 K, bond dissociation enthalpies in kJ/mol, ±2 kJ/mol)

C=CC(OC=N)C(C)(C)C + [H][H] -> C=C + CC(C)(C)COC=N: ΔH -28.1 kJ/mol
  broken: C-C in C=CC(OC=N)C(C)(C)C 411.8, H-H in [H][H] 435.4
  formed: C-H in C=C 462.1, C-H in CC(C)(C)COC=N 413.2

O=C(O)c1ccc2nc(Br)[nH]c2c1 + O -> O=C(O)c1ccc2nc(O)[nH]c2c1 + Br: ΔH -27.4 kJ/mol
  broken: C-Br in O=C(O)c1ccc2nc(Br)[nH]c2c1 349.1, O-H in O 496.4
  formed: C-O in O=C(O)c1ccc2nc(O)[nH]c2c1 508.2, Br-H in Br 364.7